Computed conformers (isolated molecules, atoms numbered as in the SMILES, hydrogens last, ±0.004 eV)

C[C@@H](c1ccco1)[C@]12CCCCC[C@]1(S(N)(=O)=O)CCC2:

| conformer | shape | ΔE (eV) |
| --- | --- | --- |
| 1 | C1-C2-C3-C4 41°; C1-C2-C8-C9 -168°; C13-C14-S15-N16 -56°; C14-S15-N16-H39 122° | 0.000 |
| 2 | C1-C2-C3-C4 -119°; C1-C2-C8-C9 -164°; C13-C14-S15-N16 -169°; C14-S15-N16-H39 -121° | 0.065 |
| 3 | C1-C2-C3-C4 -113°; C1-C2-C8-C9 -80°; C13-C14-S15-N16 -43°; C14-S15-N16-H39 103° | 0.113 |
| 4 | C1-C2-C3-C4 -111°; C1-C2-C8-C9 -171°; C13-C14-S15-N16 -164°; C14-S15-N16-H39 -131° | 0.154 |

C=C(C)C[C@@H](F)COC:

| conformer | shape | ΔE (eV) |
| --- | --- | --- |
| 1 | C1-C2-C4-C5 109°; C2-C4-C5-F6 174°; C4-C5-C7-O8 -49°; C5-C7-O8-C9 -178° | 0.000 |
| 2 | C1-C2-C4-C5 109°; C2-C4-C5-F6 71°; C4-C5-C7-O8 67°; C5-C7-O8-C9 180° | 0.005 |
| 3 | C1-C2-C4-C5 118°; C2-C4-C5-F6 174°; C4-C5-C7-O8 171°; C5-C7-O8-C9 177° | 0.015 |
| 4 | C1-C2-C4-C5 81°; C2-C4-C5-F6 -68°; C4-C5-C7-O8 63°; C5-C7-O8-C9 179° | 0.025 |
| 5 | C1-C2-C4-C5 119°; C2-C4-C5-F6 -177°; C4-C5-C7-O8 85°; C5-C7-O8-C9 -172° | 0.028 |

CO[C@@H]1CC[C@@H](Oc2nnc[nH]2)CNC1:

| conformer | shape | ΔE (eV) |
| --- | --- | --- |
| 1 | C1-O2-C3-C4 -64°; C5-C6-O7-C8 -80°; C6-O7-C8-N9 -1° | 0.000 |
| 2 | C1-O2-C3-C4 -158°; C5-C6-O7-C8 70°; C6-O7-C8-N9 3°; hydrogen bond N14-H···N9 2.21 Å | 0.001 |
| 3 | C1-O2-C3-C4 -64°; C5-C6-O7-C8 -158°; C6-O7-C8-N9 0° | 0.015 |
| 4 | C1-O2-C3-C4 -155°; C5-C6-O7-C8 -154°; C6-O7-C8-N9 1° | 0.022 |
| 5 | C1-O2-C3-C4 -153°; C5-C6-O7-C8 -79°; C6-O7-C8-N9 -1° | 0.050 |

CO[C@@H]1CC[C@H](Oc2nnc[nH]2)CNC1:

| conformer | shape | ΔE (eV) |
| --- | --- | --- |
| 1 | C1-O2-C3-C4 -63°; C5-C6-O7-C8 74°; C6-O7-C8-N9 4° | 0.000 |
| 2 | C1-O2-C3-C4 -170°; C5-C6-O7-C8 -70°; C6-O7-C8-N9 -5°; hydrogen bond N14-H···N9 2.23 Å | 0.017 |
| 3 | C1-O2-C3-C4 -157°; C5-C6-O7-C8 156°; C6-O7-C8-N9 -2° | 0.019 |
| 4 | C1-O2-C3-C4 -156°; C5-C6-O7-C8 76°; C6-O7-C8-N9 5° | 0.031 |
| 5 | C1-O2-C3-C4 -81°; C5-C6-O7-C8 154°; C6-O7-C8-N9 -3° | 0.053 |